Conformers, computed (gas phase, atoms numbered as in the SMILES, hydrogens last, ±0.4 kJ/mol)

C[Si](C)(C)COC(=O)/C=C/Cc1ccccc1

{"conformer": "1", "shape": "C1-Si2-C5-O6 63°; Si2-C5-O6-C7 93°; C5-O6-C7-O8 2°; O6-C7-C9-C10 177°; C9-C10-C11-C12 -1°", "delta_e_kj_per_mol": 0.00}
{"conformer": "2", "shape": "C1-Si2-C5-O6 52°; Si2-C5-O6-C7 -94°; C5-O6-C7-O8 -2°; O6-C7-C9-C10 178°; C9-C10-C11-C12 -2°", "delta_e_kj_per_mol": 0.04}
{"conformer": "3", "shape": "C1-Si2-C5-O6 -179°; Si2-C5-O6-C7 -177°; C5-O6-C7-O8 0°; O6-C7-C9-C10 -178°; C9-C10-C11-C12 2°", "delta_e_kj_per_mol": 0.14}
{"conformer": "4", "shape": "C1-Si2-C5-O6 63°; Si2-C5-O6-C7 95°; C5-O6-C7-O8 1°; O6-C7-C9-C10 -180°; C9-C10-C11-C12 122°", "delta_e_kj_per_mol": 2.18}
{"conformer": "5", "shape": "C1-Si2-C5-O6 -58°; Si2-C5-O6-C7 -175°; C5-O6-C7-O8 0°; O6-C7-C9-C10 -177°; C9-C10-C11-C12 -118°", "delta_e_kj_per_mol": 3.03}

C[Si](C)(C)COC(=O)/C=C\Cc1ccccc1

{"conformer": "1", "shape": "C1-Si2-C5-O6 -131°; Si2-C5-O6-C7 -69°; C5-O6-C7-O8 -3°; O6-C7-C9-C10 -170°; C9-C10-C11-C12 87°", "delta_e_kj_per_mol": 0.00}
{"conformer": "2", "shape": "C1-Si2-C5-O6 66°; Si2-C5-O6-C7 92°; C5-O6-C7-O8 2°; O6-C7-C9-C10 164°; C9-C10-C11-C12 108°", "delta_e_kj_per_mol": 0.03}
{"conformer": "3", "shape": "C1-Si2-C5-O6 -175°; Si2-C5-O6-C7 94°; C5-O6-C7-O8 2°; O6-C7-C9-C10 169°; C9-C10-C11-C12 105°", "delta_e_kj_per_mol": 0.08}
{"conformer": "4", "shape": "C1-Si2-C5-O6 179°; Si2-C5-O6-C7 177°; C5-O6-C7-O8 0°; O6-C7-C9-C10 -170°; C9-C10-C11-C12 -106°", "delta_e_kj_per_mol": 0.43}
{"conformer": "5", "shape": "C1-Si2-C5-O6 60°; Si2-C5-O6-C7 178°; C5-O6-C7-O8 0°; O6-C7-C9-C10 -171°; C9-C10-C11-C12 -104°", "delta_e_kj_per_mol": 0.49}

CC(=O)[C@@H](C)CCCc1ccccc1

{"conformer": "1", "shape": "C1-C2-C4-C5 178°; C2-C4-C6-C7 -62°; C4-C6-C7-C8 166°; C6-C7-C8-C9 -66°; C7-C8-C9-C10 105°", "delta_e_kj_per_mol": 0.00}
{"conformer": "2", "shape": "C1-C2-C4-C5 90°; C2-C4-C6-C7 65°; C4-C6-C7-C8 180°; C6-C7-C8-C9 -63°; C7-C8-C9-C10 -75°", "delta_e_kj_per_mol": 1.36}
{"conformer": "3", "shape": "C1-C2-C4-C5 152°; C2-C4-C6-C7 172°; C4-C6-C7-C8 -61°; C6-C7-C8-C9 -55°; C7-C8-C9-C10 113°", "delta_e_kj_per_mol": 1.82}
{"conformer": "4", "shape": "C1-C2-C4-C5 84°; C2-C4-C6-C7 62°; C4-C6-C7-C8 76°; C6-C7-C8-C9 -70°; C7-C8-C9-C10 -65°", "delta_e_kj_per_mol": 1.91}
{"conformer": "5", "shape": "C1-C2-C4-C5 93°; C2-C4-C6-C7 62°; C4-C6-C7-C8 61°; C6-C7-C8-C9 58°; C7-C8-C9-C10 70°", "delta_e_kj_per_mol": 2.95}

CC(C)(C)c1cocc1S(C)(=O)=O

{"conformer": "1", "shape": "C1-C2-C5-C6 107°; C8-C9-S10-C11 95°", "delta_e_kj_per_mol": 0.00}
{"conformer": "2", "shape": "C1-C2-C5-C6 107°; C8-C9-S10-C11 -16°", "delta_e_kj_per_mol": 11.82}
{"conformer": "3", "shape": "C1-C2-C5-C6 137°; C8-C9-S10-C11 118°", "delta_e_kj_per_mol": 12.02}